Bond lengths and angles (computed, gas phase, atoms numbered as in the SMILES, hydrogens last)

**naphthalene (c1ccc2ccccc2c1)**

bond	length (Å)
C1:C2	1.413
C2:C3	1.371
C3:C4	1.417
C4:C5	1.417
C5:C6	1.371
C6:C7	1.413
C7:C8	1.371
C8:C9	1.417
C9:C10	1.417
C10:C1	1.371
C9:C4	1.419
C1-H11	1.081
C2-H12	1.081
C3-H13	1.082
C5-H14	1.082
C6-H15	1.081
C7-H16	1.081
C8-H17	1.082
C10-H18	1.082

angle	value (degrees)
C2-C1-C10	120.3
C1-C2-C3	120.3
C2-C3-C4	120.7
C3-C4-C5	121.9
C3-C4-C9	119.0
C5-C4-C9	119.0
C4-C5-C6	120.7
C5-C6-C7	120.3
C6-C7-C8	120.3
C7-C8-C9	120.7
C8-C9-C10	121.9
C8-C9-C4	119.0
C10-C9-C4	119.0
C9-C10-C1	120.7

**NCOC(=O)[C@@H](N)c1ccccc1**

bond	length (Å)
N1-C2	1.414
C2-O3	1.465
O3-C4	1.332
C4=O5	1.209
C4-C6	1.516
C6-N7	1.454
C6-C8	1.520
C8:C9	1.391
C9:C10	1.392
C10:C11	1.389
C11:C12	1.392
C12:C13	1.388
C13:C8	1.396
N1-H14	1.008
N1-H15	1.009
C2-H16	1.084
C2-H17	1.086
C6-H18	1.090
N7-H19	1.013
N7-H20	1.011
C9-H21	1.082
C10-H22	1.081
C11-H23	1.081
C12-H24	1.081
C13-H25	1.083

angle	value (degrees)
N1-C2-O3	115.1
C2-O3-C4	114.6
O3-C4-O5	124.4
O3-C4-C6	112.0
O5-C4-C6	123.6
C4-C6-N7	107.9
C4-C6-C8	108.0
N7-C6-C8	115.4
C6-C8-C9	120.4
C6-C8-C13	120.3
C9-C8-C13	119.2
C8-C9-C10	120.5
C9-C10-C11	120.0
C10-C11-C12	119.8

**O=C(Cc1cccs1)C(F)(F)F**

bond	length (Å)
O1=C2	1.201
C2-C3	1.513
C3-C4	1.500
C4:C5	1.367
C5:C6	1.421
C6:C7	1.365
C7:S8	1.711
C2-C9	1.549
C9-F10	1.338
C9-F11	1.332
C9-F12	1.322
S8:C4	1.720
C3-H13	1.090
C3-H14	1.088
C5-H15	1.080
C6-H16	1.078
C7-H17	1.077

angle	value (degrees)
O1-C2-C3	124.6
O1-C2-C9	118.5
C3-C2-C9	116.9
C2-C3-C4	111.5
C3-C4-C5	128.1
C3-C4-S8	120.8
C5-C4-S8	111.0
C4-C5-C6	112.8
C5-C6-C7	112.3
C6-C7-S8	111.7
C7-S8-C4	92.1
C2-C9-F10	110.9
C2-C9-F11	110.4
C2-C9-F12	111.0